Proton affinities (computed, isolated molecules, 298.15 K, ±0.5 kcal/mol):

**CC(=O)Nc1nnns1**

| ion formed | atom | proton affinity (kcal/mol) |
| --- | --- | --- |
| CC(=O)Nc1n[nH+]ns1 | N | 208.4 |
| CC(=O)Nc1nn[nH+]s1 | N | 205.5 |
| CC(=O)Nc1[nH+]nns1 | N | 205.4 |
| CC(=[OH+])Nc1nnns1 | O | 198.0 |

**CC(C)(C)c1conn1**

| ion formed | atom | proton affinity (kcal/mol) |
| --- | --- | --- |
| CC(C)(C)c1con[nH+]1 | N | 199.4 |
| CC(C)(C)c1co[nH+]n1 | N | 191.6 |